## Computed tautomers (isolated molecules, 298.15 K, ±1.5 to 4 kJ/mol)

tautomer A: tautomer B | ΔH (A to B) (kJ/mol) | ΔG (A to B) (kJ/mol) | B at equilibrium (%)
CCc1nsc(NN)n1: CCc1nc(=NN)s[nH]1 | 55.4 | 52.3 | <1
CCc1nsc(NN)n1: CCc1nsc(=NN)[nH]1 | 28.4 | 24.1 | <1
CCc1nsc(NN)n1: CC=C1NSC(=NN)N1 | 118.5 | 115.8 | <1
CCc1nsc(NN)n1: CC=C1N=C(NN)SN1 | 109.3 | 108.0 | <1
CCc1nsc(O)n1: CC=C1N=C(O)SN1 | 110.0 | 108.6 | <1
CCc1nsc(O)n1: CC=C1NSC(=O)N1 | 65.1 | 62.3 | <1
CCc1nsc(O)n1: CCc1nsc(=O)[nH]1 | -31.3 | -31.8 | >99
CCc1nsc(O)n1: CCc1nc(=O)s[nH]1 | 9.6 | 6.4 | 7
CCn1c(C=NO)cc(F)c1Nc1nnsn1: CCn1c(C=NO)cc(F)c1N=c1nns[nH]1 | 81.9 | 83.2 | <1
CCn1c(C=NO)cc(F)c1Nc1nnsn1: CCn1c(CN=O)cc(F)c1Nc1nnsn1 | 80.0 | 78.0 | <1
CCn1c(C=NO)cc(F)c1Nc1nnsn1: CCN1C(C=NO)=CC(F)C1=Nc1nnsn1 | 32.2 | 32.4 | <1
CCn1c(C=NO)cc(F)c1Nc1nnsn1: CCN1C(=CNO)C=C(F)C1=Nc1nnsn1 | 69.2 | 67.8 | <1
CCn1ccc(S)n1: CCn1ccc(=S)[nH]1 | 53.4 | 56.6 | <1
CCn1cccc1N: CCN1C=CCC1=N | 25.1 | 26.4 | <1
CCn1nc(COc2cnc([N+](=O)[O-])nn2)nc1C(N)=O: CCn1nc(COc2cnc([N+](=O)[O-])nn2)nc1C(=N)O | 54.3 | 57.6 | <1